# Conformers (calculated, gas phase, atoms numbered as in the SMILES, hydrogens last, machine-learned potential, ±0.004 eV)

## C[Si](C)(C)[C@@H]1[C@@H](NN)CC[C@@]2(C(=O)Oc3nnn[nH]3)CC[C@H]12

conformer: shape | ΔE (eV)
1: C1-Si2-C5-C6 25°; C5-C6-N7-N8 -170°; C6-N7-N8-H35 85°; C10-C11-C12-O13 9°; C11-C12-O14-C15 -177° | 0.000
2: C1-Si2-C5-C6 67°; C5-C6-N7-N8 -164°; C6-N7-N8-H35 -158°; C10-C11-C12-O13 149°; C11-C12-O14-C15 -180° | 0.033
3: C1-Si2-C5-C6 60°; C5-C6-N7-N8 -169°; C6-N7-N8-H35 85°; C10-C11-C12-O13 154°; C11-C12-O14-C15 -179° | 0.041
4: C1-Si2-C5-C6 -54°; C5-C6-N7-N8 68°; C6-N7-N8-H35 90°; C10-C11-C12-O13 -19°; C11-C12-O14-C15 -179° | 0.048
5: C1-Si2-C5-C6 72°; C5-C6-N7-N8 -171°; C6-N7-N8-H35 -90°; C10-C11-C12-O13 -20°; C11-C12-O14-C15 -179° | 0.054

## C[Si](C)(C)[C@@H]1[C@@H](NN)CC[C@]2(C(=O)Oc3nnn[nH]3)CC[C@H]12

1: C1-Si2-C5-C6 163°; C5-C6-N7-N8 66°; C6-N7-N8-H35 -152°; C10-C11-C12-O13 -165°; C11-C12-O14-C15 177°; Si2 on C5 equatorial; N7 on C6 equatorial; C12 on C11 axial; C20 on C11 axial; C21 on C22 axial | 0.000
2: C1-Si2-C5-C6 44°; C5-C6-N7-N8 67°; C6-N7-N8-H35 -149°; C10-C11-C12-O13 -49°; C11-C12-O14-C15 180°; Si2 on C5 equatorial; N7 on C6 equatorial; C12 on C11 axial; C20 on C11 axial; C21 on C22 axial | 0.039
3: C1-Si2-C5-C6 -76°; C5-C6-N7-N8 56°; C6-N7-N8-H35 148°; C10-C11-C12-O13 -3°; C11-C12-O14-C15 -180°; Si2 on C5 equatorial; N7 on C6 equatorial; C12 on C11 axial; C20 on C11 axial; C21 on C22 axial | 0.052
4: C1-Si2-C5-C6 168°; C5-C6-N7-N8 -164°; C6-N7-N8-H35 -88°; C10-C11-C12-O13 -60°; C11-C12-O14-C15 179°; Si2 on C5 equatorial; N7 on C6 equatorial; C12 on C11 axial; C20 on C11 axial; C21 on C22 axial | 0.082
5: C1-Si2-C5-C6 -51°; C5-C6-N7-N8 -159°; C6-N7-N8-H35 29°; C10-C11-C12-O13 109°; C11-C12-O14-C15 179° | 0.090

## C[Si](C)(C)[C@@H]1[C@H](NN)CC[C@@]2(C(=O)Oc3nnn[nH]3)CC[C@@H]12

1: C1-Si2-C5-C6 -29°; C5-C6-N7-N8 67°; C6-N7-N8-H35 -157°; C10-C11-C12-O13 -178°; C11-C12-O14-C15 -165° | 0.000
2: C1-Si2-C5-C6 -45°; C5-C6-N7-N8 -75°; C6-N7-N8-H35 140°; C10-C11-C12-O13 -179°; C11-C12-O14-C15 -168° | 0.071
3: C1-Si2-C5-C6 82°; C5-C6-N7-N8 -179°; C6-N7-N8-H35 89°; C10-C11-C12-O13 -78°; C11-C12-O14-C15 -178° | 0.108
4: C1-Si2-C5-C6 71°; C5-C6-N7-N8 170°; C6-N7-N8-H35 -29°; C10-C11-C12-O13 11°; C11-C12-O14-C15 -178° | 0.115
5: C1-Si2-C5-C6 83°; C5-C6-N7-N8 -180°; C6-N7-N8-H35 -84°; C10-C11-C12-O13 -61°; C11-C12-O14-C15 179° | 0.129